Geometry, calculated (gas phase, Å, at the energy minimum)

**CC(C)N[C@H](C(=O)O)[S@@](C)=O, C6H13NO3S**

24
C6H13NO3S
H -0.721 2.492 0.574
H 0.652 -2.524 -0.529
H -0.846 -2.807 -1.487
C -0.599 -0.003 -0.696
H -2.120 -0.686 -2.406
C 1.943 0.735 1.936
H 1.425 0.354 2.818
O -2.388 -0.913 0.591
H 0.756 -3.098 -2.219
H 2.622 -0.037 1.579
C 0.939 1.105 0.860
S 0.287 -0.799 -2.102
N 0.207 -0.106 0.476
H 2.523 1.605 2.238
O -2.695 -0.809 -1.608
C 0.195 -2.490 -1.515
H -0.513 1.920 2.230
H -0.382 -0.436 1.234
C -1.984 -0.625 -0.505
O -0.658 -0.686 -3.266
H -0.742 1.020 -1.062
C 0.020 2.228 1.329
H 1.484 1.434 -0.029
H 0.593 3.125 1.560

Rotational constants (GHz): 1.345, 0.669, 0.556

**C[C@H](NC(F)(F)F)C(=O)O, C4H6F3NO2**

16
C4H6F3NO2
H 0.581 0.367 2.229
C 0.879 0.940 1.351
N -1.150 0.248 0.180
H 0.579 0.897 -0.776
F -3.106 0.025 -0.873
F -1.676 1.458 -1.644
F -1.360 -0.637 -1.949
H 0.495 1.951 1.450
H 1.966 0.969 1.303
H 2.418 -1.977 -0.649
H -1.447 -0.564 0.708
O 0.349 -2.093 0.325
C 0.302 0.303 0.092
C 0.884 -1.089 -0.063
O 2.099 -1.065 -0.632
C -1.812 0.268 -1.052

Rotational constants (GHz): 2.160, 0.901, 0.808